Deprotonation enthalpies (calculated, isolated molecules, 298.15 K, machine-learned potential, ±3 kJ/mol)

**CP(C)c1cccc(CNc2ccccn2)c1**

ion formed	atom	deprotonation enthalpy (kJ/mol)
CP(C)c1cccc(C[N-]c2ccccn2)c1	N	1483.6

**CP(C)c1ccccc1Cc1cn[nH]c1C#Cc1ccncc1**

ion formed	atom	deprotonation enthalpy (kJ/mol)
CP(C)c1ccccc1Cc1cn[n-]c1C#Cc1ccncc1	N	1408.4